Computed bond dissociation enthalpies of CC#CN1C=CC=CC1 (isolated molecules, 298.15 K, machine-learned potential, ±0.5 kcal/mol):

bond,radicals formed,bond dissociation enthalpy (kcal/mol)
C-H,CC#CN1C=[C]C=CC1 + [H],115.8
C-H,CC#CN1C=CC=[C]C1 + [H],112.0
C-H,CC#CN1C=C[C]=CC1 + [H],111.3
C-H,CC#CN1[C]=CC=CC1 + [H],110.6
C-C,[CH3] + [C]#CN1C=CC=CC1,105.4
C-N,[C]#CC + C1=CC[N]C=C1,92.8
C-H,[CH2]C#CN1C=CC=CC1 + [H],88.0
C-H,CC#CN1[CH]C=CC=C1 + [H],68.8